**Bond strengths (calculated, gas phase, 298.15 K, machine-learned potential, ±0.03 eV)**

COC(=O)c1cc2c(ncn2C(N)=O)nn1:

bond: radicals formed | bond dissociation enthalpy (eV)
- C-O: methyl radical ([CH3]) + NC(=O)n1cnc2nnc(C([O])=O)cc21 | 3.853
- C-O: methoxy radical (C[O]) + NC(=O)n1cnc2nnc([C]=O)cc21 | 4.397
- C-C: CO[C]=O + NC(=O)n1cnc2nn[c]cc21 | 4.429
- C-N: COC(=O)c1cc2c(nn1)N=C[N]2 + N[C]=O | 4.061
- C-N: COC(=O)c1cc2c(ncn2[C]=O)nn1 + amino radical ([NH2]) | 4.411
- C-H: [CH2]OC(=O)c1cc2c(ncn2C(N)=O)nn1 + hydrogen atom ([H]) | 4.316
- C-H: COC(=O)c1[c]c2c(ncn2C(N)=O)nn1 + hydrogen atom ([H]) | 4.763
- C-H: COC(=O)c1cc2c(n[c]n2C(N)=O)nn1 + hydrogen atom ([H]) | 4.968
- N-H: COC(=O)c1cc2c(ncn2C([NH])=O)nn1 + hydrogen atom ([H]) | 4.815

O=C1OC(Cc2ccccc2)CC1CO:

- C-C: O=C1O[CH]CC1CO + benzyl radical ([CH2]c1ccccc1) | 3.440
- C-C: [CH2]C1CC(CO)C(=O)O1 + phenyl radical ([c]1ccccc1) | 4.564
- C-C: O=C1[CH]CC(Cc2ccccc2)O1 + [CH2]O | 3.654
- C-O: [CH2]C1CC(Cc2ccccc2)OC1=O + hydroxyl radical ([OH]) | 4.217
- C-H: O=C1O[C](Cc2ccccc2)CC1CO + hydrogen atom ([H]) | 4.206
- C-H: O=C1OC([CH]c2ccccc2)CC1CO + hydrogen atom ([H]) | 3.961
- C-H: O=C1OC(Cc2[c]cccc2)CC1CO + hydrogen atom ([H]) | 4.915
- C-H: O=C1OC(Cc2c[c]ccc2)CC1CO + hydrogen atom ([H]) | 4.920
- C-H: O=C1OC(Cc2cc[c]cc2)CC1CO + hydrogen atom ([H]) | 4.929
- C-H: O=C1OC(Cc2ccccc2)[CH]C1CO + hydrogen atom ([H]) | 4.353
- C-H: O=C1OC(Cc2ccccc2)C[C]1CO + hydrogen atom ([H]) | 4.033
- C-H: O=C1OC(Cc2ccccc2)CC1[CH]O + hydrogen atom ([H]) | 4.128
- O-H: [O]CC1CC(Cc2ccccc2)OC1=O + hydrogen atom ([H]) | 4.642